Geometry of C=C[C@H](CCO)O/C=C\SC, C8H14O2S, computed (isolated molecules, Å, at the energy minimum)

25
C8H14O2S
H 4.1404 -1.3712 1.3994
C 0.3519 1.0578 0.8909
C 0.9651 -1.0466 0.0118
C 0.5827 -1.8776 -1.1991
C -0.4504 2.1248 0.9202
H -3.5745 3.5504 -0.3422
H 3.0044 -0.5064 -0.5925
H -0.4504 2.7628 1.7929
H -2.6753 3.8841 1.1462
C 3.0666 -1.4263 1.2978
C 2.4445 -0.9657 0.2145
H 0.4922 -1.4686 0.9057
H -3.4023 2.2774 0.8822
O -1.4131 -0.7718 -2.1220
C -2.9125 3.1226 0.4065
H 1.0040 0.7999 1.7165
H -1.2011 -0.0007 -1.5851
C -0.9200 -1.9143 -1.4572
O 0.4199 0.2668 -0.2109
S -1.4195 2.5971 -0.4569
H -1.4484 -2.0759 -0.5093
H -1.1525 -2.7569 -2.1060
H 0.9484 -2.8919 -1.0269
H 1.0873 -1.4879 -2.0855
H 2.5128 -1.8818 2.1089

Rotational constants (GHz): 1.305, 0.552, 0.412